# Computed interaction energies (isolated molecules, molecules kept rigid in the shapes that they have in contact, zero with the same shapes far apart, machine-learned potential, ±0.1 kcal/mol)

## O=C(O)C#[N+][O-] and ClC(Cl)Cl, C···Cl

distance (Å): interaction energy (kcal/mol)
3.02: -2.0
3.22: -4.4
3.42: -4.9
3.62: -4.7
3.82: -4.0
4.12: -3.0
4.42: -2.2
4.92: -1.3
5.42: -0.7
6.42: -0.3
7.42: -0.1
9.42: 0.0

## C=O and ClC(Cl)Cl, C···Cl

3.31: -2.1
3.51: -4.1
3.71: -4.6
3.91: -4.3
4.11: -3.8
4.41: -2.9
4.71: -2.2
5.21: -1.4
5.71: -0.9
6.71: -0.4
7.71: -0.2
9.71: -0.1